## Calculated vibrations (isolated molecules, harmonic)

### O=C(OCCl)[C@@H]1CC[C@H](CN[C@H]2OC[C@H]3CCCC[C@H]32)CC1, C17H28ClNO3

Vibrational wavenumbers, cm⁻¹: 15, 18, 20, 30, 46, 74, 83, 86, 114, 140, 165, 172, 194, 209, 257, 265, 301, 320, 327, 356, 367, 392, 401, 426, 441, 468, 475, 491, 516, 548, 579, 603, 620, 629, 714, 750, 776, 787, 798, 801, 821, 827, 843, 873, 876, 895, 898, 922, 938, 951, 959, 963, 979, 995, 1026, 1030, 1049, 1050, 1064, 1069, 1070, 1074, 1097, 1104, 1114, 1120, 1126, 1148, 1160, 1173, 1176, 1192, 1200, 1213, 1222, 1230, 1253, 1263, 1284, 1297, 1298, 1304, 1313, 1318, 1331, 1333, 1345, 1346, 1349, 1360, 1367, 1371, 1374, 1378, 1385, 1388, 1390, 1392, 1399, 1409, 1412, 1417, 1426, 1483, 1484, 1489, 1492, 1495, 1499, 1500, 1505, 1510, 1511, 1526, 1539, 1810, 2988, 3000, 3006, 3013, 3013, 3019, 3020, 3024, 3026, 3031, 3032, 3033, 3036, 3043, 3060, 3062, 3064, 3069, 3070, 3078, 3080, 3084, 3097, 3100, 3109, 3123, 3204, 3550
Zero-point energy: 278.2 kcal/mol
Entropy at 298.15 K (vibrations below 60 cm^-1 counted as 60): 633.4 J/(mol K)
Rotational constants (GHz): 0.940, 0.073, 0.072

### O=C(OCCl)[C@@H]1CC[C@H](CN[C@H]2OC[C@@H]3CCCC[C@@H]32)CC1, C17H28ClNO3

Vibrational wavenumbers, cm⁻¹: 10, 13, 20, 37, 47, 61, 74, 106, 118, 131, 151, 171, 195, 218, 232, 260, 265, 279, 294, 321, 332, 351, 377, 401, 420, 459, 471, 505, 520, 576, 600, 619, 636, 705, 741, 755, 790, 792, 803, 806, 816, 831, 867, 871, 896, 916, 925, 928, 943, 953, 958, 975, 988, 994, 1000, 1016, 1034, 1046, 1064, 1066, 1077, 1079, 1091, 1098, 1106, 1111, 1122, 1152, 1160, 1167, 1178, 1191, 1209, 1221, 1230, 1247, 1250, 1266, 1272, 1284, 1288, 1302, 1310, 1314, 1321, 1331, 1340, 1344, 1349, 1362, 1365, 1370, 1372, 1377, 1382, 1388, 1391, 1392, 1393, 1404, 1411, 1418, 1433, 1486, 1489, 1494, 1496, 1497, 1499, 1508, 1508, 1515, 1525, 1527, 1538, 1790, 3013, 3015, 3016, 3024, 3024, 3024, 3027, 3029, 3034, 3040, 3041, 3045, 3055, 3059, 3064, 3065, 3066, 3070, 3073, 3074, 3078, 3080, 3086, 3088, 3097, 3105, 3176, 3515
Zero-point energy: 278.2 kcal/mol
Entropy at 298.15 K (vibrations below 60 cm^-1 counted as 60): 640.3 J/(mol K)
Rotational constants (GHz): 0.366, 0.124, 0.100